Electron affinities of radicals, computed (isolated molecules, 298.15 K, machine-learned potential, ±3 kJ/mol)

radical	anion	electron affinity (kJ/mol)
[CH2]S(=O)(=O)COC(=O)c1cccc(O)c1	[CH2-]S(=O)(=O)COC(=O)c1cccc(O)c1	252
CS(=O)(=O)[CH]OC(=O)c1cccc(O)c1	CS(=O)(=O)[CH-]OC(=O)c1cccc(O)c1	227
CS(=O)(=O)COC(=O)c1cccc([O])c1	CS(=O)(=O)COC(=O)c1cccc([O-])c1	285
CSC1CC[C](C(N)=O)CC1Cc1ccccc1	CSC1CC[C-](C(N)=O)CC1Cc1ccccc1	160
CSC1CCC(C([NH])=O)CC1Cc1ccccc1	CSC1CCC(C([NH-])=O)CC1Cc1ccccc1	291